**Calculated reaction thermochemistry (isolated molecules, 298.15 K, from a machine-learned potential, ±0.04 eV)**

reaction	type	ΔH (eV)	ΔG (eV)	log10 K
COC(=O)CSCC(F)(F)F + C = CCSCC(F)(F)F + COC=O	exchange of groups with methane	0.340	0.217	-3.7
COC(=O)CSCC(F)(F)F + C = CCSCC(=O)OC + FC(F)F	exchange of groups with methane	0.294	0.198	-3.3
O=C(CO)OC(=O)Cc1ccc(Cl)cc1 + O[N+](=O)[O-] = O=C(CO)OC(=O)Cc1ccc(Cl)c([N+](=O)[O-])c1 + O	nitration of the aromatic ring with nitric acid	-0.994	-0.889	15.0
O=C(CO)OC(=O)Cc1ccc(Cl)cc1 + ClCl = O=C(CO)OC(=O)C(Cl)c1ccc(Cl)cc1 + Cl	chlorination of a saturated carbon	-1.021	-0.999	16.9
Oc1nc2ccc(-c3ccccc3)cc2[nH]1 + O[N+](=O)[O-] = O=[N+]([O-])c1cc2nc(O)[nH]c2cc1-c1ccccc1 + O	nitration of the aromatic ring with nitric acid	-1.143	-1.084	18.3
Oc1nc2ccc(-c3ccccc3)cc2[nH]1 + O[N+](=O)[O-] = O=[N+]([O-])c1cc(-c2ccccc2)cc2[nH]c(O)nc12 + O	nitration of the aromatic ring with nitric acid	-1.152	-1.090	18.4
CC(CC=O)CCc1ccccc1 + ClCl = CC(CC=O)CCc1ccccc1Cl + Cl	chlorination of the aromatic ring	-1.306	-1.240	21.0
CC(CC=O)CCc1ccccc1 + [H][H] = CC(CCO)CCc1ccccc1	hydrogenation of the C=O bond	-0.719	-0.318	5.4
CC(C)CC=CP(=O)(O)O + Br = CC(C)CC(Br)CP(=O)(O)O	addition of hydrogen bromide to the C=C bond	-0.775	-0.272	4.6
CC(C)CC=CP(=O)(O)O + [H][H] = CC(C)CCCP(=O)(O)O	hydrogenation of the C=C bond	-1.249	-0.896	15.2
NC(=O)N1CCN(c2ccccc2)CC1 + ClCl = NC(=O)N1CCN(c2ccccc2)CC1Cl + Cl	chlorination of a saturated carbon	-1.373	-1.346	22.8
NC(=O)N1CCN(c2ccccc2)CC1 + ClCl = NC(=O)N1CCN(c2ccc(Cl)cc2)CC1 + Cl	chlorination of the aromatic ring	-1.142	-1.146	19.4